Calculated positions (Å), a relaxed molecule. Atoms in the order of the SMILES, hydrogens last

**COC(=O)C/C=C\Cl**

15
COC(=O)C/C=C\Cl
C -0.540 -2.353 1.744
O -0.868 -1.126 1.082
C 0.107 -0.635 0.306
O 1.179 -1.167 0.165
C -0.332 0.649 -0.348
C 0.745 1.271 -1.174
C 0.660 2.469 -1.741
Cl -0.739 3.472 -1.584
H 0.303 -2.205 2.413
H -1.428 -2.629 2.300
H -0.287 -3.118 1.016
H -0.683 1.330 0.429
H -1.215 0.429 -0.955
H 1.655 0.704 -1.318
H 1.444 2.908 -2.335

Bonds of each atom but hydrogen, with their lengths:
C1: O2 1.432, H9 1.086, H10 1.083, H11 1.086
O2: C1 1.432, C3 1.339
C3: O2 1.339, O4 1.205, C5 1.506
O4: C3 1.205
C5: C3 1.506, C6 1.493, H12 1.091, H13 1.094
C6: C5 1.493, C7 1.328, H14 1.082
C7: C6 1.328, Cl8 1.729, H15 1.077
Cl8: C7 1.729

C6=C7 Z: C5 and Cl8 on the same side